Distorted molecules, computed positions (Å) and forces (kcal/mol/Å, ±0.2). Atoms in the order of the SMILES, hydrogens last

O=C(O)/C=C/CO:

Energy above the relaxed shape: 67.1 kcal/mol

Positions:
O1 1.080 0.306 -2.365
C2 -0.176 0.064 -1.995
O3 -1.217 -0.464 -2.630
C4 -0.268 -0.172 -0.541
C5 0.631 0.065 0.328
C6 0.487 0.092 1.993
O7 -0.918 -0.216 2.311
H8 -0.862 -0.378 -3.647
H9 -1.346 -0.472 -0.180
H10 1.756 0.334 0.108
H11 0.993 0.872 2.310
H12 1.206 -0.801 2.270
H13 -1.435 0.612 2.021

Forces:
O1 -148.3 -8.9 -12.6
C2 167.9 -36.0 38.6
O3 51.0 35.8 -107.9
C4 -144.7 -6.3 -26.9
C5 129.5 41.5 121.6
C6 -48.7 -170.3 -120.5
O7 25.7 64.8 -4.3
H8 -36.7 -11.7 71.0
H9 49.4 13.5 -12.3
H10 -57.1 -9.7 -4.9
H11 29.6 102.1 44.0
H12 -45.3 30.0 -2.1
H13 27.5 -44.8 16.4

Bond to hydrogen, length, relaxed length, force on H away from its neighbour:
O3–H8 1.081 0.965 -79.8
C4–H9 1.176 1.079 -52.5
C5–H10 1.177 1.084 -55.9
C6–H11 0.982 1.095 110.5
C6–H12 1.179 1.091 -50.8
O7–H13 1.018 0.959 -55.1

C=C(C)/C=C/C=C/COC:

Energy above the relaxed shape: 47.1 kcal/mol

Positions:
C1 2.195 -3.558 0.100
C2 1.959 -2.305 0.465
C3 3.198 -1.432 0.995
C4 0.744 -1.646 0.198
C5 0.343 -0.414 0.422
C6 -0.876 0.262 0.283
C7 -1.134 1.496 0.507
C8 -2.628 2.150 0.392
O9 -2.533 3.193 -0.632
C10 -2.277 2.795 -1.917
H11 3.180 -4.086 0.157
H12 1.401 -4.195 -0.194
H13 4.032 -2.051 0.998
H14 2.852 -0.905 1.883
H15 3.340 -0.543 0.268
H16 -0.052 -2.250 -0.185
H17 1.158 0.341 0.913
H18 -1.671 -0.483 -0.046
H19 -0.419 2.147 0.893
H20 -3.259 1.281 -0.116
H21 -3.056 2.426 1.295
H22 -3.063 2.051 -2.279
H23 -2.344 3.623 -2.497
H24 -1.325 2.309 -1.988

Forces:
C1 25.8 -33.1 6.3
C2 85.9 43.3 10.8
C3 -87.0 41.7 -55.7
C4 -51.5 -24.1 -6.1
C5 111.4 94.3 61.9
C6 -50.3 -117.2 -42.7
C7 -97.9 79.4 22.3
C8 62.5 -83.9 -127.1
O9 -22.2 14.2 77.2
C10 -28.4 -87.8 16.6
H11 -20.4 20.4 4.7
H12 -16.8 -8.6 -12.3
H13 34.9 -16.2 14.7
H14 14.9 -12.5 11.8
H15 0.1 -35.8 18.6
H16 -7.8 -18.6 -9.5
H17 -36.1 -41.4 -26.9
H18 9.9 30.5 5.6
H19 29.7 24.7 9.4
H20 20.4 36.1 29.4
H21 -12.8 28.0 31.7
H22 18.5 15.9 7.8
H23 0.5 56.4 -41.2
H24 16.6 -5.6 -7.3

Bond to hydrogen, length, relaxed length, force on H away from its neighbour:
C1–H11 1.119 1.082 -27.3
C1–H12 1.060 1.081 21.2
C3–H13 1.039 1.087 37.7
C3–H14 1.089 1.091 -1.2
C3–H15 1.157 1.091 -39.2
C4–H16 1.070 1.086 19.7
C5–H17 1.215 1.084 -60.8
C6–H18 1.138 1.086 -28.5
C7–H19 1.041 1.085 39.3
C8–H20 1.188 1.096 -49.8
C8–H21 1.037 1.090 40.4
C10–H22 1.141 1.095 -25.6
C10–H23 1.013 1.086 69.6
C10–H24 1.071 1.092 17.8

CC[C@@](N)(O)C=O:

Energy above the relaxed shape: 10.4 kcal/mol

Positions:
C1 0.185 -0.279 -1.815
C2 0.794 0.192 -0.595
C3 -0.154 0.284 0.584
N4 0.651 0.692 1.736
O5 -1.209 1.126 0.247
C6 -0.612 -1.115 0.931
O7 -1.813 -1.382 0.860
H8 -0.284 -1.303 -1.800
H9 0.891 -0.236 -2.682
H10 -0.633 0.316 -2.170
H11 1.278 1.214 -0.797
H12 1.670 -0.454 -0.365
H13 1.140 1.521 1.473
H14 -0.026 0.920 2.510
H15 -2.001 0.539 0.345
H16 0.147 -1.910 1.148

Forces:
C1 -24.0 -37.3 -77.9
C2 58.8 26.9 18.6
C3 41.4 -0.9 9.4
N4 -43.7 -4.3 20.8
O5 -26.0 -22.8 12.1
C6 -46.5 -17.7 -16.8
O7 36.0 3.5 8.3
H8 19.5 15.8 6.6
H9 -7.6 -8.1 18.7
H10 -11.6 16.6 3.9
H11 -20.3 -26.3 12.2
H12 -13.2 6.7 6.3
H13 6.6 15.4 2.9
H14 27.0 -2.0 -22.8
H15 12.2 17.5 -3.0
H16 -8.7 17.0 0.7

Bond to hydrogen, length, relaxed length, force on H away from its neighbour:
C1–H8 1.126 1.090 -22.4
C1–H9 1.119 1.087 -19.6
C1–H10 1.072 1.087 16.8
C2–H11 1.149 1.092 -34.1
C2–H12 1.112 1.092 -13.0
N4–H13 0.998 1.011 15.3
N4–H14 1.053 1.012 -34.5
O5–H15 0.991 0.967 -20.4
C6–H16 1.120 1.100 -17.8

[O-]/[O+]=C\CO:

Energy above the relaxed shape: 8.0 kcal/mol

Positions:
O1 0.064 1.608 -1.092
O2 -0.775 1.503 0.007
C3 -0.681 0.312 0.632
C4 0.419 -0.616 0.298
O5 0.289 -1.045 -1.074
H6 -1.475 0.197 1.394
H7 0.256 -1.497 0.833
H8 1.382 -0.145 0.468
H9 0.385 -0.179 -1.555

Forces:
O1 -6.9 9.1 20.6
O2 14.1 -75.6 5.6
C3 -15.1 74.2 -12.1
C4 -19.0 5.4 -45.2
O5 7.4 33.3 1.4
H6 16.4 1.8 -11.7
H7 5.4 -28.1 28.4
H8 3.0 2.2 5.2
H9 -5.2 -22.3 7.7

Bond to hydrogen, length, relaxed length, force on H away from its neighbour:
C3–H6 1.106 1.082 -20.0
C4–H7 1.044 1.087 37.4
C4–H8 1.085 1.098 4.4
O5–H9 0.995 0.972 -23.6